## Electron affinities of radicals, computed (gas phase, 298.15 K, machine-learned potential, ±2 kJ/mol)

| radical | anion | electron affinity (kJ/mol) |
| --- | --- | --- |
| O=C(NC1CCC[N]C1)C12CCc3nccnc3CC1CCCN2 | O=C(NC1CCC[N-]C1)C12CCc3nccnc3CC1CCCN2 | 130.3 |
| [CH2]C(=O)NC1COC(OC)C1 | [CH2-]C(=O)NC1COC(OC)C1 | 156.7 |
| C=CCC(O)[CH]C(=O)OC | C=CCC(O)[CH-]C(=O)OC | 196.7 |
| C=CCC=CC(=O)[CH]Cl | C=CCC=CC(=O)[CH-]Cl | 204.9 |
| [CH2]C(=O)NCNC(=O)CC=O | [CH2-]C(=O)NCNC(=O)CC=O | 206.2 |
| [CH2]C(=O)Nc1cnccn1 | [CH2-]C(=O)Nc1cnccn1 | 214.4 |
| C=CCC([O])CC(=O)OC | C=CCC([O-])CC(=O)OC | 235.3 |
| COC1CC([N]C(C)=O)CO1 | COC1CC([N-]C(C)=O)CO1 | 277.3 |
| CC(=O)[N]c1cnccn1 | CC(=O)[N-]c1cnccn1 | 304.3 |
| [C]#CC[SiH2]OCC(=C)C | [C-]#CC[SiH2]OCC(=C)C | 304.9 |
| CC(=O)NCNC(=O)[CH]C=O | CC(=O)NCNC(=O)[CH-]C=O | 305.6 |
| O=C([N]C1CCCNC1)C12CCc3nccnc3CC1CCCN2 | O=C([N-]C1CCCNC1)C12CCc3nccnc3CC1CCCN2 | 314.8 |
| CC(=O)[N]CNC(=O)CC=O | CC(=O)[N-]CNC(=O)CC=O | 326.3 |
| Fc1ccc2c(c1)[N]C(Cl)=N2 | Fc1ccc2nc(Cl)[n-]c2c1 | 342.2 |
| CC(=O)NC[N]C(=O)CC=O | CC(=O)NC[N-]C(=O)CC=O | 345.0 |
| CSC1=N[N]N=N1 | CSc1nn[n-]n1 | 354.6 |